# Isomers, computed (isolated molecules, 298.15 K)

## C9H10FN (±0.5 kcal/mol)

| isomer | relative enthalpy (kcal/mol) |
| --- | --- |
| C/C=C/c1ncc(F)cc1C | 0.0 |
| C=CNCc1cccc(F)c1 | 6.0 |
| C=CCc1ncccc1CF | 7.2 |

## C10H16N4O4S (±0.3 kcal/mol)

| isomer | relative enthalpy (kcal/mol) |
| --- | --- |
| CS(=O)(=O)c1cc(CC[C@@H]2O[C@H]2N(N)CO)ncn1 | 0.0 |
| CS(=O)(=O)c1cc(CC[C@@H]2O[C@@H]2N(N)CO)ncn1 | 4.4 |

## C8H14O3 (±0.2 kcal/mol)

| isomer | relative enthalpy (kcal/mol) |
| --- | --- |
| CC(C)[C@@H](C[C@@H]1CO1)C(=O)O | 0.0 |
| CC(C)[C@@H](C[C@H]1CO1)C(=O)O | 0.6 |